Computed conformers (gas phase, atoms numbered as in the SMILES, hydrogens last, machine-learned potential, ±0.1 kcal/mol):

**NCC/C=C/CC(=O)O**

conformer: shape | ΔE (kcal/mol)
- 1: H10-N1-C2-C3 -62°; N1-C2-C3-C4 66°; C2-C3-C4-C5 -98°; C4-C5-C6-C7 -105°; C5-C6-C7-O8 13° | 0.00
- 2: H10-N1-C2-C3 71°; N1-C2-C3-C4 56°; C2-C3-C4-C5 -102°; C4-C5-C6-C7 -98°; C5-C6-C7-O8 -158°; hydrogen bond O9-H···N1 2.06 Å | 0.28
- 3: H10-N1-C2-C3 -177°; N1-C2-C3-C4 66°; C2-C3-C4-C5 -115°; C4-C5-C6-C7 125°; C5-C6-C7-O8 9° | 0.82
- 4: H10-N1-C2-C3 53°; N1-C2-C3-C4 -64°; C2-C3-C4-C5 114°; C4-C5-C6-C7 -125°; C5-C6-C7-O8 -10° | 0.83
- 5: H10-N1-C2-C3 63°; N1-C2-C3-C4 63°; C2-C3-C4-C5 -111°; C4-C5-C6-C7 -117°; C5-C6-C7-O8 -103° | 1.11

**NCC/C=C\CC(=O)O**

- 1: H10-N1-C2-C3 168°; N1-C2-C3-C4 -75°; C2-C3-C4-C5 97°; C4-C5-C6-C7 -116°; C5-C6-C7-O8 -110°; hydrogen bond O9-H···N1 1.83 Å | 0.00
- 2: H10-N1-C2-C3 -175°; N1-C2-C3-C4 -65°; C2-C3-C4-C5 95°; C4-C5-C6-C7 -115°; C5-C6-C7-O8 12° | 1.40
- 3: H10-N1-C2-C3 -54°; N1-C2-C3-C4 66°; C2-C3-C4-C5 -103°; C4-C5-C6-C7 109°; C5-C6-C7-O8 -15° | 2.65
- 4: H10-N1-C2-C3 -67°; N1-C2-C3-C4 64°; C2-C3-C4-C5 -100°; C4-C5-C6-C7 -127°; C5-C6-C7-O8 -6° | 3.01
- 5: H10-N1-C2-C3 -71°; N1-C2-C3-C4 56°; C2-C3-C4-C5 -89°; C4-C5-C6-C7 -24°; C5-C6-C7-O8 -95°; hydrogen bond O9-H···N1 1.79 Å | 3.44